# Conformers (computed, gas phase, atoms numbered as in the SMILES, hydrogens last, ±0.004 eV)

## CN(/C=C\c1ccc(N)cc1)C[C@H]1CO1

conformer: shape | energy above the lowest (eV)
1: C1-N2-C3-C4 -173°; C3-C4-C5-C6 -156°; C7-C8-N9-H23 27°; C1-N2-C12-C13 73°; N2-C12-C13-C14 -154° | 0.000
2: C1-N2-C3-C4 172°; C3-C4-C5-C6 -26°; C7-C8-N9-H23 -27°; C1-N2-C12-C13 63°; N2-C12-C13-C14 -151° | 0.018
3: C1-N2-C3-C4 -12°; C3-C4-C5-C6 -47°; C7-C8-N9-H23 28°; C1-N2-C12-C13 77°; N2-C12-C13-C14 -147° | 0.057
4: C1-N2-C3-C4 -169°; C3-C4-C5-C6 -160°; C7-C8-N9-H23 -156°; C1-N2-C12-C13 -65°; N2-C12-C13-C14 97° | 0.071
5: C1-N2-C3-C4 169°; C3-C4-C5-C6 -108°; C7-C8-N9-H23 -27°; C1-N2-C12-C13 -81°; N2-C12-C13-C14 -17° | 0.075

## CN(/C=C/c1ccc(N)cc1)CC=O

1: C1-N2-C3-C4 144°; C3-C4-C5-C6 -19°; C7-C8-N9-H22 29°; C1-N2-C12-C13 152°; N2-C12-C13-O14 160° | 0.000
2: C1-N2-C3-C4 8°; C3-C4-C5-C6 -18°; C7-C8-N9-H22 157°; C1-N2-C12-C13 -71°; N2-C12-C13-O14 149° | 0.020
3: C1-N2-C3-C4 5°; C3-C4-C5-C6 -24°; C7-C8-N9-H22 29°; C1-N2-C12-C13 67°; N2-C12-C13-O14 0° | 0.029
4: C1-N2-C3-C4 5°; C3-C4-C5-C6 157°; C7-C8-N9-H22 -27°; C1-N2-C12-C13 66°; N2-C12-C13-O14 -142° | 0.029

## CN(/C=C\c1ccc(N)cc1)C[Si](C)(C)C

1: C1-N2-C3-C4 -66°; C3-C4-C5-C6 166°; C7-C8-N9-H24 -27°; C1-N2-C12-Si13 161°; N2-C12-Si13-C14 71° | 0.000
2: C1-N2-C3-C4 -65°; C3-C4-C5-C6 -17°; C7-C8-N9-H24 156°; C1-N2-C12-Si13 157°; N2-C12-Si13-C14 -178° | 0.003
3: C1-N2-C3-C4 28°; C3-C4-C5-C6 37°; C7-C8-N9-H24 27°; C1-N2-C12-Si13 -94°; N2-C12-Si13-C14 -62° | 0.040
4: C1-N2-C3-C4 167°; C3-C4-C5-C6 -132°; C7-C8-N9-H24 156°; C1-N2-C12-Si13 -75°; N2-C12-Si13-C14 98° | 0.043
5: C1-N2-C3-C4 29°; C3-C4-C5-C6 36°; C7-C8-N9-H24 -156°; C1-N2-C12-Si13 -95°; N2-C12-Si13-C14 178° | 0.044

## CN(/C=C\c1ccc(N)cc1)Cc1ccco1

1: C1-N2-C3-C4 179°; C3-C4-C5-C6 -146°; C7-C8-N9-H25 -156°; C1-N2-C12-C13 -86°; N2-C12-C13-C14 -114° | 0.000
2: C1-N2-C3-C4 -177°; C3-C4-C5-C6 -151°; C7-C8-N9-H25 -156°; C1-N2-C12-C13 -76°; N2-C12-C13-C14 -101° | 0.002
3: C1-N2-C3-C4 -171°; C3-C4-C5-C6 26°; C7-C8-N9-H25 156°; C1-N2-C12-C13 -66°; N2-C12-C13-C14 -91° | 0.003
4: C1-N2-C3-C4 -178°; C3-C4-C5-C6 -151°; C7-C8-N9-H25 27°; C1-N2-C12-C13 -74°; N2-C12-C13-C14 -98° | 0.005
5: C1-N2-C3-C4 -172°; C3-C4-C5-C6 26°; C7-C8-N9-H25 -157°; C1-N2-C12-C13 -68°; N2-C12-C13-C14 -92° | 0.005